**Calculated bond strengths of CC(C=O)CCS (gas phase, 298.15 K, ±0.4 kcal/mol)**

bond,radicals formed,bond dissociation enthalpy (kcal/mol)
C-H,[CH2]C(C=O)CCS + hydrogen atom ([H]),101.7
C-H,CC([CH]CS)C=O + hydrogen atom ([H]),98.8
C-H,CC(C=O)C[CH]S + hydrogen atom ([H]),93.9
C-H,CC([C]=O)CCS + hydrogen atom ([H]),89.5
C-H,C[C](C=O)CCS + hydrogen atom ([H]),86.8
S-H,CC(C=O)CC[S] + hydrogen atom ([H]),86.8
C-C,[CH2]C(C)C=O + [CH2]S,83.9
C-C,C[CH]CCS + formyl radical ([CH]=O),82.5
C-C,methyl radical ([CH3]) + O=C[CH]CCS,80.5
C-C,C[CH]C=O + [CH2]CS,78.1
C-S,[CH2]CC(C)C=O + sulfanyl radical ([SH]),75.5